## Computed enthalpies of isomers (isolated molecules, 298.15 K)

### C5H11BO4 (±1.9 kJ/mol)

isomer,enthalpy above the lowest of these (kJ/mol)
CC(=O)O[C@H](C)CB(O)O,18
CCCC(=O)OCB(O)O,47
CC(C)OC(=O)CB(O)O,0

### C8H10O (±0.8 kJ/mol)

isomer,enthalpy above the lowest of these (kJ/mol)
C#CC/C=C/[C@H](O)C=C,0
C#CC/C=C\[C@H](O)C=C,11

### C9H17NSSi (±2 kJ/mol)

isomer,enthalpy above the lowest of these (kJ/mol)
C[Si](C)(C)[C@H]1CCCS[C@H]1C#N,0
CC(C)(c1cnsc1)[Si](C)(C)C,1
CN(C)c1ccc([Si](C)(C)C)s1,33